Calculated geometry (gas phase, Å, at the energy minimum):

41
C16H18F3N3O
H 0.083 2.356 3.004
H -1.085 -1.844 -2.067
H 1.894 -4.838 -0.231
C 1.365 -0.054 0.663
F 1.891 -1.169 1.262
H 1.589 1.230 -2.510
H 3.386 -1.138 -0.783
H 1.405 -2.668 -0.080
H -3.941 2.490 1.535
C -3.631 2.851 3.638
N 3.065 -0.236 -1.110
C -1.867 2.382 2.095
H -2.070 0.465 -2.240
C -3.228 2.566 2.343
C -2.666 2.936 4.635
C -0.631 -1.006 -1.540
H 0.316 -0.001 0.938
C 1.643 -0.080 -0.845
C -0.899 1.822 -0.292
H 0.578 -5.530 -1.197
C 1.490 -4.938 -1.236
H 1.674 2.086 -0.971
F 2.001 1.007 1.227
H 3.595 0.473 -0.618
H -4.673 3.004 3.876
C 0.884 -1.214 -1.552
C 1.209 1.247 -1.488
C -0.978 2.492 3.172
N -1.359 2.761 4.418
O 0.858 -3.519 -3.054
N 1.265 -2.525 -1.063
C 1.174 -3.612 -1.881
F -0.468 2.590 -2.422
C -1.370 2.083 0.790
H 2.203 -5.467 -1.864
C -0.994 0.297 -2.238
C -0.299 1.482 -1.585
H -2.951 3.157 5.656
H 1.213 -1.183 -2.592
H -0.655 0.262 -3.275
H -1.017 -1.018 -0.517

Structure: CC(=O)N[C@H]1CC[C@@](F)(C#Cc2cccnc2)C[C@@]1(N)C(F)F